**Geometry (computed, isolated molecules, Å, at the energy minimum)**

O/N=C/n1cnnc1O, C3H4N4O2:

Rotational constants (GHz): 3.675, 1.107, 0.851

13
O/N=C/n1cnnc1O C3H4N4O2
N -0.230 0.277 0.006
O 2.549 -1.667 0.872
C 0.744 -0.713 0.102
H 0.634 -1.561 -0.562
N 1.687 -0.571 0.942
C -0.359 1.470 0.693
O -1.507 -0.746 -1.658
N -2.035 1.342 -0.691
N -1.414 2.112 0.298
C -1.309 0.280 -0.828
H 3.207 -1.458 1.539
H -2.308 -0.550 -2.156
H 0.341 1.785 1.443

O/N=C\n1cnnc1O, C3H4N4O2:

Rotational constants (GHz): 3.281, 1.374, 0.968

13
O/N=C\n1cnnc1O C3H4N4O2
H -1.443 -0.095 -1.423
N 0.448 1.956 1.252
H 0.574 -3.321 -0.850
O -1.279 2.052 -0.348
C 1.048 -0.116 0.947
N 0.003 0.139 0.063
H -1.325 2.957 -0.021
N -0.473 -1.836 -1.225
C -0.298 1.450 0.330
O 0.554 -2.432 -0.489
H 1.536 -1.067 1.010
C -0.664 -0.622 -0.896
N 1.320 0.936 1.649